Electron affinities of radicals, computed (isolated molecules, 298.15 K, machine-learned potential, ±0.5 kcal/mol)

radical,anion,electron affinity (kcal/mol)
N#C[C]1CCCC(C(F)(F)F)C1,N#C[C-]1CCCC(C(F)(F)F)C1,37.5
N#C[C]1CCCC(C=O)C1,N#C[C-]1CCCC(C=O)C1,36.4
N#CC1CCC[C](C=O)C1,N#CC1CCC[C-](C=O)C1,48.6
N#C[C]1CCCC(Cc2ccccc2)C1,N#C[C-]1CCCC(Cc2ccccc2)C1,31.5
N#C[C]1CCCC(Cl)C1,N#C[C-]1CCCC(Cl)C1,38.1